Conformers (calculated, isolated molecules, atoms numbered as in the SMILES, hydrogens last, ±0.4 kJ/mol)

**O=C(O)OB(O)c1[nH]nnc1Cl**

conformer,shape,relative energy (kJ/mol)
1,O1-C2-O3-H13 0°; O1-C2-O4-B5 0°; C2-O4-B5-O6 0°; O4-B5-O6-H14 0°; O4-B5-C7-N8 -180°; hydrogen bond O6-H···O1 1.88 Å,0.0
2,O1-C2-O3-H13 180°; O1-C2-O4-B5 0°; C2-O4-B5-O6 0°; O4-B5-O6-H14 0°; O4-B5-C7-N8 -180°; hydrogen bond O6-H···O1 1.88 Å,2.4
3,O1-C2-O3-H13 0°; O1-C2-O4-B5 0°; C2-O4-B5-O6 -1°; O4-B5-O6-H14 0°; O4-B5-C7-N8 0°; hydrogen bond O6-H···O1 1.91 Å,2.6
4,O1-C2-O3-H13 180°; O1-C2-O4-B5 180°; C2-O4-B5-O6 1°; O4-B5-O6-H14 -180°; O4-B5-C7-N8 0°; hydrogen bond O3-H···O6 1.80 Å,21.7
5,O1-C2-O3-H13 -1°; O1-C2-O4-B5 24°; C2-O4-B5-O6 -141°; O4-B5-O6-H14 5°; O4-B5-C7-N8 -170°,22.3

**N#C[C@H]1C[C@H](F)C(=O)O1**

conformer,shape,relative energy (kJ/mol)
1,differs in other angles,0.0
2,differs in other angles,0.1